Enthalpies of isomers (computed, gas phase, 298.15 K)

C14H12S (±0.2 kcal/mol):

isomer: ΔH relative to the lowest isomer listed (kcal/mol)
- C=C/C=C\c1cccc(-c2cccs2)c1: 2.3
- C=C/C=C/c1cccc(-c2cccs2)c1: 0.0

C7H16BrN4O4PSSi (±0.3 kcal/mol):

- C[P@](c1ncon1)[C@H](Br)[Si@](C)(CNO)CS(N)(=O)=O: 0.0
- C[P@](c1ncon1)[C@H](Br)[Si@@](C)(CNO)CS(N)(=O)=O: 0.9
- C[P@](c1ncon1)[C@@H](Br)[Si@](C)(CNO)CS(N)(=O)=O: 1.9
- C[P@](c1ncon1)[C@@H](Br)[Si@@](C)(CNO)CS(N)(=O)=O: 0.6

C7H8N2O5 (±0.6 kcal/mol):

- CC(=O)Oc1cc([N+](=O)[O-])oc1CN: 127.3
- CC(=O)N[C@H]1C(=O)NC(=O)[C@@H]1C(=O)O: 0.0
- COCOc1ncnc(C(=O)O)c1O: 45.4
- COc1oc(NC(C)=O)cc1[N+](=O)[O-]: 129.5

C10H10ClNO2 (±0.2 kcal/mol):

- NC(=O)/C=C/[C@H](O)c1ccc(Cl)cc1: 0.6
- NC(=O)/C=C\[C@H](O)c1ccc(Cl)cc1: 0.0

C13H22 (±0.2 kcal/mol):

- C=CC[C@@H]1CC[C@@H](C2CCC2)CC1: 0.0
- C=CC[C@@H]1CC[C@H](C2CCC2)CC1: 4.6

C14H15FN4O2S (±0.9 kcal/mol):

- O=C(c1ccsc1)[C@]1(F)N[C@@H](/N=N/c2ccc[nH]2)CCCO1: 33.3
- CCOc1cnncc1[C@H](C#Cn1nccc1F)[C@H](S)OC: 111.7
- CC(C)[C@H](Sc1cc(F)cc(C(=O)O)c1N)c1nccnn1: 0.0

C11H11ClO2S (±0.7 kcal/mol):

- C[S@](=O)/C=C/C(=O)Cc1ccc(Cl)cc1: 38.2
- CSC(=O)CCC(=O)c1ccc(Cl)cc1: 0.0
- S=C(C[C@H]1CO1)OCc1ccc(Cl)cc1: 45.6
- CS/C(O)=C/C(=O)Cc1ccc(Cl)cc1: 7.1
- CSCC(=O)/C=C(\O)c1ccc(Cl)cc1: 6.5
- CS(=O)(=O)/C=C/C=C/c1ccc(Cl)cc1: 33.1
- CC(=O)CC(=O)SCc1ccc(Cl)cc1: 2.2
- CSCOC(=O)/C=C/c1ccc(Cl)cc1: 12.8

C9H6N4O2 (±0.7 kcal/mol):

- O=C(Oc1ccncc1)c1cnncn1: 4.2
- O=[N+]([O-])c1nccc(-c2ccncc2)n1: 39.2
- O=C(Oc1ccccn1)c1cncnn1: 0.0